Geometry and vibrations (calculated, gas phase, Å, at the energy minimum)

CO[C@H]1C[C@@H]1C(N)=O, C5H9NO2

Harmonic vibrations (cm^-1): 58, 115, 133, 178, 218, 225, 306, 383, 443, 493, 554, 620, 739, 803, 845, 908, 969, 1010, 1057, 1074, 1091, 1116, 1146, 1176, 1188, 1241, 1256, 1280, 1388, 1444, 1471, 1500, 1504, 1516, 1628, 1754, 3008, 3069, 3140, 3149, 3157, 3182, 3261, 3609, 3748
Zero-point energy: 88.9 kcal/mol
Entropy at 298.15 K (vibrations below 60 cm^-1 counted as 60): 384.3 J/(mol K)
Rotational constants (GHz): 3.739, 1.276, 1.123

17
C5H9NO2
O 0.203 1.881 0.656
H 0.405 -2.826 0.595
H 1.022 0.456 -2.248
H 2.118 1.062 -0.894
H -0.653 -3.464 -0.609
H -0.546 2.448 2.445
N -0.220 -2.671 -0.172
C -0.760 1.711 1.678
H -0.700 0.707 2.108
H -0.966 1.057 -0.883
H 1.121 -0.596 0.659
C -0.002 0.996 -0.389
O -0.808 -1.361 -1.917
C 0.580 -0.400 -0.255
C 1.175 0.634 -1.195
C -0.197 -1.503 -0.872
H -1.771 1.869 1.293

CO[C@H]1C[C@H]1/C=N/O, C5H9NO2

Harmonic vibrations (cm^-1): 71, 140, 149, 172, 201, 268, 329, 386, 400, 494, 514, 634, 778, 836, 894, 953, 971, 987, 1046, 1064, 1103, 1131, 1165, 1190, 1206, 1224, 1267, 1273, 1346, 1403, 1462, 1479, 1499, 1501, 1516, 1699, 3009, 3072, 3121, 3131, 3148, 3153, 3193, 3250, 3847
Zero-point energy: 88.2 kcal/mol
Entropy at 298.15 K (vibrations below 60 cm^-1 counted as 60): 381.0 J/(mol K)
Rotational constants (GHz): 3.297, 1.271, 1.004

17
C5H9NO2
H 2.772 0.748 1.110
C 2.200 0.126 0.428
C -1.038 -1.467 0.853
C -0.770 -0.658 -0.407
H -0.716 1.335 0.560
H -1.320 -0.905 1.732
H -1.014 -1.113 -1.355
O 1.149 -0.454 1.180
C -0.956 0.795 -0.352
H 1.808 0.740 -0.386
H 0.879 -2.113 -0.060
H -1.500 -2.435 0.745
H 2.851 -0.646 0.010
O -1.483 2.788 -1.121
H -1.826 3.130 -1.950
N -1.389 1.409 -1.382
C 0.356 -1.278 0.395